## Computed proton affinities (gas phase, 298.15 K, from a machine-learned potential, ±0.5 kcal/mol)

### CCc1cscc1S

| ion formed | atom | proton affinity (kcal/mol) |
| --- | --- | --- |
| CCc1cscc1[SH2+] | S | 190.5 |

### C1=CCC(C2CO2)CC1

| ion formed | atom | proton affinity (kcal/mol) |
| --- | --- | --- |
| C1=CCC(C2C[OH+]2)CC1 | O | 198.4 |

### CCCN(C=O)CCN

| ion formed | atom | proton affinity (kcal/mol) |
| --- | --- | --- |
| CCCN(C=O)CC[NH3+] | N | 232.5 |

### CS(=O)(=O)C1=NOCC1

| ion formed | atom | proton affinity (kcal/mol) |
| --- | --- | --- |
| CS(=O)(=O)C1=[NH+]OCC1 | N | 196.4 |
| CS(=O)(=[OH+])C1=NOCC1 | O | 189.1 |
| CS(=O)(=O)C1=N[OH+]CC1 | O | 179.8 |

### N#CC1CCOCO1

| ion formed | atom | proton affinity (kcal/mol) |
| --- | --- | --- |
| [NH+]#CC1CCOCO1 | N | 185.1 |
| N#CC1CC[OH+]CO1 | O | 183.6 |
| N#CC1CCOC[OH+]1 | O | 179.5 |

### C=CCCC(C)C(N)=O

| ion formed | atom | proton affinity (kcal/mol) |
| --- | --- | --- |
| C=CCCC(C)C(N)=[OH+] | O | 216.1 |

### C1CC2CSC2N1

| ion formed | atom | proton affinity (kcal/mol) |
| --- | --- | --- |
| C1CC2CSC2[NH2+]1 | N | 223.9 |

### NCc1cnc(Br)s1

| ion formed | atom | proton affinity (kcal/mol) |
| --- | --- | --- |
| NCc1c[nH+]c(Br)s1 | N | 219.4 |
| [NH3+]Cc1cnc(Br)s1 | N | 211.1 |

### NCC1(N)COCO1

| ion formed | atom | proton affinity (kcal/mol) |
| --- | --- | --- |
| NCC1([NH3+])COCO1 | N | 222.5 |
| NC1(C[NH3+])COCO1 | N | 222.5 |

### CN(C)CC#CCCl

| ion formed | atom | proton affinity (kcal/mol) |
| --- | --- | --- |
| C[NH+](C)CC#CCCl | N | 225.5 |

### C=CCS(=O)(=O)NCC

| ion formed | atom | proton affinity (kcal/mol) |
| --- | --- | --- |
| C=CCS(=O)(=[OH+])NCC | O | 196.7 |

### FC(F)C1CCCS1

| ion formed | atom | proton affinity (kcal/mol) |
| --- | --- | --- |
| FC(F)C1CCC[SH+]1 | S | 197.3 |